## Molecules in contact (computed, gas phase, best geometry found, against the relaxed molecules far apart, machine-learned potential, ±0.1 kcal/mol)

pair                             interaction energy (kcal/mol)  closest contact
O=C(O)[C@@H]1CS1 with Cc1ccccc1  -6.5                           H···C 2.39 Å
O=C(O)/C=C/[SiH3] with C=O       -9.3                           H···O 1.78 Å
O=C[O-] with CP                  -9.4                           O···H 2.24 Å

25
O=C(O)[C@@H]1CS1 and Cc1ccccc1, interaction energy -6.5 kcal/mol
O 0.5599 -1.7939 -0.4350
C -0.6342 -1.6863 -0.5488
O -1.3797 -0.7952 0.1133
C -1.4823 -2.5285 -1.4447
C -0.8516 -3.7158 -2.0615
S -1.1229 -2.3525 -3.2148
H -0.7830 -0.2518 0.6550
H -2.5338 -2.5560 -1.1999
H 0.1827 -3.8923 -1.8048
H -1.4735 -4.5840 -2.2192
C 2.2882 1.1214 -0.5926
C 1.1771 1.4688 0.3550
C 1.1034 0.8578 1.6111
C 0.0680 1.1541 2.4909
C -0.9208 2.0666 2.1271
C -0.8579 2.6797 0.8823
C 0.1844 2.3823 0.0073
H 3.2587 1.3514 -0.1532
H 2.1958 1.6782 -1.5228
H 2.2657 0.0568 -0.8226
H 1.8567 0.1331 1.8906
H 0.0285 0.6692 3.4564
H -1.7298 2.2921 2.8069
H -1.6214 3.3856 0.5875
H 0.2219 2.8593 -0.9633

16
O=C(O)/C=C/[SiH3] and C=O, interaction energy -9.3 kcal/mol
O 0.1170 -1.8317 0.0897
C -0.0841 -0.6360 0.0409
O -1.2763 -0.0802 0.2428
C 0.9965 0.3369 -0.2484
C 0.8162 1.6628 -0.3031
Si 2.2083 2.8455 -0.6468
H -1.9169 -0.7983 0.4352
H 1.9628 -0.1235 -0.4092
H -0.1893 2.0308 -0.1271
H 3.4476 2.0684 -0.8345
H 2.3695 3.7778 0.4854
H 1.9249 3.6346 -1.8607
C -2.5827 -3.2438 0.7832
O -3.0460 -2.1236 0.7968
H -3.2217 -4.1076 1.0051
H -1.5259 -3.4122 0.5509

11
O=C[O-] and CP, interaction energy -9.4 kcal/mol
O -1.8524 -0.2437 0.1709
C -1.8102 -1.3752 0.7051
O -0.8187 -2.1028 0.9363
H -2.8016 -1.7954 1.0213
C 1.3526 0.1945 -0.0930
P 0.4160 1.2094 -1.3118
H 2.2212 -0.2332 -0.5958
H 1.6889 0.7701 0.7669
H 0.6932 -0.6102 0.2397
H -0.4373 1.9007 -0.4346
H 1.3481 2.2858 -1.4050